Geometry (computed, isolated molecules, Å, at the energy minimum)

**O[C@@H]([C@@H]1CNC[C@H]2NCCC[C@@H]12)[C@H]1CCCCc2[nH]ncc21, C17H28N4O**

Rotational constants (GHz): 0.557, 0.158, 0.154

50
C17H28N4O
C 3.28 -2.16 -2.43
H -0.21 -1.36 0.74
C -1.19 3.73 -0.46
H -3.49 -1.29 0.19
H 0.86 1.48 0.64
C -3.64 1.88 1.59
H 4.28 -1.03 1.07
H 1.39 -3.04 -0.58
N 3.50 -0.85 -1.82
H -0.45 1.28 -1.25
H 3.89 -2.48 0.15
H 3.80 -2.18 -3.39
C -1.63 2.47 -0.01
C -2.06 0.05 -0.63
H -1.53 -0.84 -0.98
H -0.01 -2.39 -1.42
H 2.86 -2.33 2.39
H 1.03 -0.14 -1.41
N -1.94 4.72 0.02
C 0.61 -0.64 0.66
H -0.37 3.96 -1.12
H 0.96 -1.11 2.74
H -4.86 0.14 1.44
C 1.35 -0.89 -0.67
C 1.55 -0.87 1.86
H 3.70 -2.99 -1.82
H 2.10 0.05 2.08
C 1.06 -2.26 -1.28
H 3.02 0.35 -0.23
H -2.44 -0.59 1.40
C 0.03 0.77 0.75
O -0.51 0.89 2.07
C 1.79 -2.41 -2.61
H -2.66 0.40 -1.47
H -0.82 1.80 2.15
H -3.56 4.64 1.24
N 2.43 -1.99 1.55
C 2.86 -0.69 -0.52
H -4.61 0.95 -0.09
C -1.02 1.13 -0.33
H -4.51 2.47 1.89
N -2.85 4.10 0.78
H 1.63 -3.40 -3.03
C 3.46 -1.59 0.59
C -2.72 2.75 0.80
C -3.01 -0.37 0.50
H -3.15 1.55 2.51
H 1.40 -1.67 -3.32
C -4.11 0.64 0.83
H 4.49 -0.66 -1.75

**O[C@@H]([C@@H]1CNC[C@H]2NCCC[C@H]12)[C@@H]1CCCCc2[nH]ncc21, C17H28N4O**

Rotational constants (GHz): 0.415, 0.212, 0.192

50
C17H28N4O
H -1.24 -1.64 -3.94
N 2.62 0.72 2.98
H 0.58 3.44 0.26
H 0.85 -2.00 1.20
N -1.79 -2.81 -1.61
H -2.82 -3.84 -0.13
H -0.57 2.94 -0.98
C -1.44 3.13 0.95
H 1.45 1.15 4.58
H -2.08 3.60 2.94
C 0.21 1.31 0.18
C 0.99 1.11 1.45
C 1.77 -0.83 -2.69
H 0.04 -2.77 -3.43
H -1.81 4.12 0.64
H 2.24 -0.75 -0.60
H -1.64 1.11 2.83
C 0.93 0.86 -1.09
H 2.25 -1.81 -2.77
H -0.91 1.94 4.20
C -0.86 -1.70 -1.82
H -0.41 -4.03 0.46
N 0.59 -0.71 -3.53
H 2.49 -0.07 -2.99
H -2.26 2.43 0.76
H 0.25 1.07 -1.93
H 0.85 -0.72 -4.51
C -0.26 2.77 0.05
H -0.37 3.88 2.67
C -0.05 -1.90 0.58
H 0.90 -2.65 -1.14
N 1.48 1.09 3.58
C -0.87 1.84 3.11
O 2.14 1.61 -1.28
H -1.42 -0.77 -1.67
H -0.59 -1.03 0.95
C 1.36 -0.61 -1.22
H -1.34 -3.66 -1.92
C -0.38 -1.76 -3.27
C -0.96 -3.11 0.72
H 1.90 2.53 -1.37
H -0.71 0.71 0.23
C 2.33 0.75 1.68
H -2.74 -2.10 0.09
C 0.47 1.33 2.71
H -1.29 -3.22 1.76
C 0.36 -1.72 -0.88
C -2.16 -2.97 -0.21
H 3.10 0.52 0.96
C -1.19 3.19 2.46

**C=C(C)C(=O)CC=O, C6H8O2**

Rotational constants (GHz): 3.374, 1.457, 1.116

16
C6H8O2
H -1.35 -0.74 -2.14
O 0.63 1.63 -2.52
C 0.29 -0.26 0.85
H 0.76 -0.35 2.93
C 1.55 0.00 0.46
H -0.58 -1.40 2.44
C -0.37 1.14 -2.07
H -1.28 1.75 -1.94
H -0.84 0.33 2.56
H 2.34 0.11 1.19
H 0.42 -0.83 -1.89
C -0.50 -0.30 -1.63
H 1.81 0.15 -0.58
C -0.10 -0.43 2.28
O -1.97 -0.45 0.23
C -0.81 -0.36 -0.14

**C=CCCNC(=O)Cc1ccc(C(F)(F)F)cc1, C13H14F3NO**

Rotational constants (GHz): 0.695, 0.241, 0.200

32
C13H14F3NO
C 0.88 -0.60 1.50
H 1.31 1.47 1.86
C -1.44 -1.23 1.75
C -0.65 0.50 -2.72
C -1.77 0.09 2.07
H 2.77 0.02 -2.77
H 0.91 1.09 -4.05
C -0.13 -1.56 1.48
H 2.50 -1.99 1.32
H -0.99 1.78 -1.08
C 2.64 -0.71 -0.36
C 1.73 -0.26 -2.60
C 0.78 0.87 -2.99
C -3.20 0.47 2.31
F -3.90 -0.54 2.84
C -1.39 1.01 -1.73
H 0.66 -0.54 -0.80
H 0.13 -2.58 1.23
H 1.52 -1.15 -3.20
C 0.54 0.72 1.83
H 1.04 1.77 -2.42
H -2.40 0.69 -1.55
C -0.77 1.06 2.12
O 3.80 -0.70 -0.72
C 2.29 -0.94 1.12
F -3.81 0.80 1.16
H -1.03 2.08 2.37
H -2.22 -1.98 1.73
H 3.01 -0.35 1.68
H -1.08 -0.27 -3.35
F -3.31 1.52 3.13
N 1.59 -0.56 -1.19

**CCC/C=C/C(=O)CF, C7H11FO**

Rotational constants (GHz): 3.603, 0.576, 0.518

20
C7H11FO
H -1.16 -0.08 -1.91
C 3.05 1.95 1.40
H 3.10 1.99 2.49
C -1.84 -1.19 -0.20
H 1.84 -0.03 -0.06
H -1.43 -1.56 0.74
C 1.60 1.90 0.97
H -0.81 1.47 0.09
H -2.62 -0.47 0.06
H -1.66 -3.07 -1.25
O 0.89 2.83 1.30
H 0.05 -1.18 -1.25
H 3.51 2.84 0.98
H -2.87 -1.98 -1.93
C -2.43 -2.34 -1.00
C 1.13 0.74 0.19
H -3.21 -2.85 -0.44
C -0.15 0.66 -0.20
F 3.77 0.84 0.98
C -0.74 -0.47 -0.98

**O=C(Nc1ccccc1)N1CCCCCCC1, C14H20N2O**

Rotational constants (GHz): 1.066, 0.248, 0.229

37
C14H20N2O
H -4.78 -4.18 0.67
H 0.91 2.56 -1.25
C 3.33 0.41 -0.77
H -4.57 -3.03 -1.52
H 3.82 0.61 -1.73
H -3.42 -3.38 2.59
O -0.56 0.23 2.08
H 1.09 3.25 0.84
H 4.32 1.98 0.27
C 3.28 1.72 0.03
H 1.43 0.86 -2.77
H -3.04 -1.13 -1.78
H -0.66 1.89 -1.58
C -0.63 0.52 0.89
H 2.92 2.54 -0.60
H -1.54 0.26 -0.92
C 1.05 2.22 1.20
C 0.31 1.66 -1.12
N -1.49 -0.10 0.01
C 2.46 1.67 1.32
N 0.15 1.49 0.32
H 3.97 -0.29 -0.23
C -3.12 -1.63 -0.82
H 0.58 2.23 2.19
H 2.42 0.65 1.71
C -2.35 -1.18 0.26
H 2.96 2.26 2.09
C -4.11 -3.34 0.56
C 0.97 0.48 -1.85
C 2.00 -0.29 -1.03
H 1.55 -0.60 -0.09
H 2.22 -1.22 -1.57
C -3.99 -2.70 -0.67
C -3.34 -2.89 1.63
H -1.88 -1.47 2.33
H 0.20 -0.23 -2.16
C -2.47 -1.82 1.50